Tautomers, computed (gas phase, 298.15 K, machine-learned potential, ±0.5 kcal/mol)

tautomer A: tautomer B, ΔH (A to B) (kcal/mol), ΔG (A to B) (kcal/mol)
NCC(C=O)CCC(=O)O: NCC(=CO)CCC(=O)O, 5.5, 5.6
NCC(C=O)CCC(=O)O: NCC(C=O)CC=C(O)O, 21.5, 22.0
NCC(C=O)CCC(=O)O: NCC(=CO)CC=C(O)O, 26.4, 27.3
NCC(C=O)CS: NCC(=CO)CS, 2.9, 3.2
NCC(Cl)C=O: NCC(Cl)=CO, 4.7, 4.7
Nc1ccc(CC([SiH3])C=O)cc1: Nc1ccc(CC([SiH3])=CO)cc1, 5.3, 5.8
Nc1ccc(CCC=O)cc1: Nc1ccc(CC=CO)cc1, 8.0, 8.6
O=CC(Br)C[SiH3]: OC=C(Br)C[SiH3], 5.0, 5.4